## Computed bond strengths of C1NC2CCC2N1 (isolated molecules, 298.15 K, from a machine-learned potential, ±1.8 kJ/mol)

bond	radicals formed	bond dissociation enthalpy (kJ/mol)
C-H	[CH]1NC2CCC2N1 + [H] (hydrogen atom)	382
N-H	C1[N]C2CCC2N1 + [H] (hydrogen atom)	387
C-H	C1N[C]2CCC2N1 + [H] (hydrogen atom)	416
C-H	[CH]1CC2NCNC12 + [H] (hydrogen atom)	412